## Bond lengths and angles of CS(=O)(=O)[C@H]1C[C@@H](CN)CCN1C(=O)O, calculated (gas phase, atoms numbered as in the SMILES, hydrogens last)

{"bond": "C1-S2", "length_angstrom": 1.763}
{"bond": "S2=O3", "length_angstrom": 1.435}
{"bond": "S2=O4", "length_angstrom": 1.437}
{"bond": "S2-C5", "length_angstrom": 1.806}
{"bond": "C5-C6", "length_angstrom": 1.531}
{"bond": "C6-C7", "length_angstrom": 1.528}
{"bond": "C7-C8", "length_angstrom": 1.525}
{"bond": "C8-N9", "length_angstrom": 1.461}
{"bond": "C7-C10", "length_angstrom": 1.539}
{"bond": "C10-C11", "length_angstrom": 1.528}
{"bond": "C11-N12", "length_angstrom": 1.464}
{"bond": "N12-C13", "length_angstrom": 1.355}
{"bond": "C13=O14", "length_angstrom": 1.214}
{"bond": "C13-O15", "length_angstrom": 1.352}
{"bond": "N12-C5", "length_angstrom": 1.445}
{"bond": "C1-H16", "length_angstrom": 1.088}
{"bond": "C1-H17", "length_angstrom": 1.085}
{"bond": "C1-H18", "length_angstrom": 1.085}
{"bond": "C5-H19", "length_angstrom": 1.089}
{"bond": "C6-H20", "length_angstrom": 1.092}
{"bond": "C6-H21", "length_angstrom": 1.089}
{"bond": "C7-H22", "length_angstrom": 1.095}
{"bond": "C8-H23", "length_angstrom": 1.096}
{"bond": "C8-H24", "length_angstrom": 1.091}
{"bond": "N9-H25", "length_angstrom": 1.010}
{"bond": "N9-H26", "length_angstrom": 1.011}
{"bond": "C10-H27", "length_angstrom": 1.090}
{"bond": "C10-H28", "length_angstrom": 1.091}
{"bond": "C11-H29", "length_angstrom": 1.088}
{"bond": "C11-H30", "length_angstrom": 1.083}
{"bond": "O15-H31", "length_angstrom": 0.963}

{"angle": "C1-S2-O3", "value_degrees": 108.7}
{"angle": "C1-S2-O4", "value_degrees": 108.3}
{"angle": "C1-S2-C5", "value_degrees": 104.5}
{"angle": "O3-S2-O4", "value_degrees": 119.8}
{"angle": "O3-S2-C5", "value_degrees": 106.6}
{"angle": "O4-S2-C5", "value_degrees": 107.9}
{"angle": "S2-C5-C6", "value_degrees": 108.0}
{"angle": "S2-C5-N12", "value_degrees": 111.1}
{"angle": "C6-C5-N12", "value_degrees": 111.0}
{"angle": "C5-C6-C7", "value_degrees": 109.3}
{"angle": "C6-C7-C8", "value_degrees": 111.5}
{"angle": "C6-C7-C10", "value_degrees": 110.3}
{"angle": "C8-C7-C10", "value_degrees": 111.7}
{"angle": "C7-C8-N9", "value_degrees": 111.2}